A distorted molecule, computed positions (Å) and forces (meV/Å, ±9). Atoms in the order of the SMILES, hydrogens last

Nc1ccc([C@@H]2C[C@@H]2/C=C/C(F)F)cc1

Energy above the relaxed shape: 2684 meV

atom	x (Å)	y (Å)	z (Å)	Fx (meV/Å)	Fy (meV/Å)	Fz (meV/Å)
N1	-1.634	-3.909	-1.013	-4058	-2225	-1195
C2	-0.975	-2.928	-0.363	3009	1490	-7867
C3	-0.043	-2.164	-1.238	-345	925	5717
C4	0.748	-1.159	-0.608	-44	-1753	-7450
C5	0.665	-0.869	0.669	-1423	-835	4650
C6	1.494	0.156	1.248	3481	1541	1809
C7	1.035	1.128	2.361	-1787	-1523	-5355
C8	1.343	1.583	0.812	-271	328	2504
C9	0.226	1.992	-0.027	282	-928	623
C10	0.322	2.927	-0.940	854	2093	-1344
C11	-0.767	3.342	-1.902	201	322	3200
F12	-1.786	2.485	-1.607	-678	-142	-1399
F13	-0.337	3.276	-3.168	-563	-121	-226
C14	-0.186	-1.636	1.478	-1601	-141	-1223
C15	-1.110	-2.629	0.869	5402	5983	3537
H16	-1.842	-3.767	-2.070	416	-217	2906
H17	-2.517	-4.163	-0.437	1852	250	-1922
H18	0.045	-2.400	-2.225	213	-522	-2473
H19	1.412	-0.610	-1.353	-702	-459	1405
H20	2.613	-0.129	1.371	-1935	371	-289
H21	-0.004	1.067	2.565	-788	31	109
H22	1.592	1.412	3.145	2360	938	2194
H23	2.189	2.240	0.771	557	-180	-233
H24	-0.650	1.404	0.081	-826	-324	-93
H25	1.229	3.545	-1.001	-254	-404	-69
H26	-1.169	4.355	-1.621	490	-676	-957
H27	-0.299	-1.328	2.527	45	-514	-491
H28	-1.619	-3.106	1.522	-3889	-3309	3934